Conformers (computed, isolated molecules, atoms numbered as in the SMILES, hydrogens last, ±0.1 kcal/mol)

O=S(=O)(N[C@H]1C[C@@H]1CCCc1nn[nH]n1)c1cnsc1:

| conformer | shape | ΔE (kcal/mol) |
| --- | --- | --- |
| 1 | O1-S2-N4-C5 165°; S2-N4-C5-C6 74°; C6-C7-C8-C9 -173°; C7-C8-C9-C10 43°; C8-C9-C10-C11 55°; hydrogen bond N4-H···N12 2.30 Å | 0.00 |
| 2 | O1-S2-N4-C5 171°; S2-N4-C5-C6 -166°; C6-C7-C8-C9 75°; C7-C8-C9-C10 52°; C8-C9-C10-C11 53° | 0.59 |
| 3 | O1-S2-N4-C5 -160°; S2-N4-C5-C6 -160°; C6-C7-C8-C9 -154°; C7-C8-C9-C10 -179°; C8-C9-C10-C11 179° | 1.01 |
| 4 | O1-S2-N4-C5 -167°; S2-N4-C5-C6 -159°; C6-C7-C8-C9 75°; C7-C8-C9-C10 51°; C8-C9-C10-C11 57° | 1.38 |
| 5 | O1-S2-N4-C5 175°; S2-N4-C5-C6 176°; C6-C7-C8-C9 -166°; C7-C8-C9-C10 167°; C8-C9-C10-C11 -67° | 3.62 |

O=S(=O)(N[C@H]1C[C@]23CS[C@H]2CO[C@@H]3O1)c1ccccc1:

| conformer | shape | ΔE (kcal/mol) |
| --- | --- | --- |
| 1 | O1-S2-N4-C5 -175°; S2-N4-C5-C6 161°; O1-S2-C15-C16 -22° | 0.00 |
| 2 | O1-S2-N4-C5 -25°; S2-N4-C5-C6 -179°; O1-S2-C15-C16 -164° | 1.99 |
| 3 | O1-S2-N4-C5 179°; S2-N4-C5-C6 89°; O1-S2-C15-C16 -33° | 2.60 |

O=S(=O)(N[C@H]1C[C@H]2C[C@@H]3CCCS[C@H]3[C@H]21)c1cnns1:

| conformer | shape | ΔE (kcal/mol) |
| --- | --- | --- |
| 1 | O1-S2-N4-C5 -176°; S2-N4-C5-C6 139°; O1-S2-C16-C17 -12°; C8 on C9 equatorial; C15 on C14 equatorial | 0.00 |
| 2 | O1-S2-N4-C5 -174°; S2-N4-C5-C6 141°; O1-S2-C16-C17 170°; C8 on C9 equatorial; C15 on C14 equatorial | 0.37 |
| 3 | O1-S2-N4-C5 -178°; S2-N4-C5-C6 103°; O1-S2-C16-C17 145°; C8 on C9 equatorial; C15 on C14 equatorial | 0.86 |
| 4 | O1-S2-N4-C5 39°; S2-N4-C5-C6 72°; O1-S2-C16-C17 -9°; C8 on C9 equatorial; C15 on C14 equatorial | 1.25 |
| 5 | O1-S2-N4-C5 175°; S2-N4-C5-C6 75°; O1-S2-C16-C17 -144°; C8 on C9 equatorial; C15 on C14 equatorial | 1.26 |

O=S(=O)(N[C@H]1C[C@@H]2C[C@H]3CCCS[C@H]3[C@@H]21)c1cnns1:

| conformer | shape | ΔE (kcal/mol) |
| --- | --- | --- |
| 1 | O1-S2-N4-C5 168°; S2-N4-C5-C6 153°; O1-S2-C16-C17 135°; C8 on C9 axial; C15 on C14 equatorial | 0.00 |
| 2 | O1-S2-N4-C5 22°; S2-N4-C5-C6 81°; O1-S2-C16-C17 0°; C8 on C9 axial; C15 on C14 equatorial | 2.13 |
| 3 | O1-S2-N4-C5 -160°; S2-N4-C5-C6 84°; O1-S2-C16-C17 -82°; C8 on C9 axial; C15 on C14 equatorial | 2.54 |
| 4 | O1-S2-N4-C5 -59°; S2-N4-C5-C6 153°; O1-S2-C16-C17 177° | 3.98 |
| 5 | O1-S2-N4-C5 158°; S2-N4-C5-C6 169°; O1-S2-C16-C17 -137° | 5.29 |